## Calculated electron affinities of radicals (gas phase, 298.15 K, ±0.5 kcal/mol)

{"radical": "C=CCN=C[CH]C=O", "anion": "C=CCN=C[CH-]C=O", "electron_affinity_kcal_per_mol": 55.5}
{"radical": "[CH2]S(=O)C(=N)CN(C)C", "anion": "[CH2-]S(=O)C(=N)CN(C)C", "electron_affinity_kcal_per_mol": 47.4}